Conformers, calculated (gas phase, atoms numbered as in the SMILES, hydrogens last, from a machine-learned potential, ±0.1 kcal/mol)

O=C(N[C@@]12CCCC[C@@H]1CCC2)c1ccncn1

conformer,shape,relative energy (kcal/mol)
1,O1-C2-N3-C4 2°; C2-N3-C4-C5 67°; O1-C2-C13-C14 2°; N3 on C4 axial; C12 on C4 equatorial; C10 on C9 axial,0.00
2,O1-C2-N3-C4 3°; C2-N3-C4-C5 61°; O1-C2-C13-C14 2°,2.88
3,O1-C2-N3-C4 -1°; C2-N3-C4-C5 177°; O1-C2-C13-C14 0°,2.94
4,O1-C2-N3-C4 1°; C2-N3-C4-C5 -177°; O1-C2-C13-C14 1°,2.99
5,O1-C2-N3-C4 2°; C2-N3-C4-C5 65°; O1-C2-C13-C14 0°,3.50

CC(=O)/C=C/[C@@H]1C[C@@H]1c1cccs1

conformer,shape,relative energy (kcal/mol)
1,C1-C2-C4-C5 0°; C4-C5-C6-C7 -146°; C7-C8-C9-C10 31°,0.00
2,C1-C2-C4-C5 1°; C4-C5-C6-C7 -147°; C7-C8-C9-C10 -158°,0.45
3,C1-C2-C4-C5 177°; C4-C5-C6-C7 -147°; C7-C8-C9-C10 28°,1.00
4,C1-C2-C4-C5 -2°; C4-C5-C6-C7 -16°; C7-C8-C9-C10 -172°,2.21

C=C(C)/C=C(/OC)C1CC1

conformer,shape,relative energy (kcal/mol)
1,C1-C2-C4-C5 -45°; C4-C5-O6-C7 -3°; C4-C5-C8-C9 134°,0.00
2,C1-C2-C4-C5 -179°; C4-C5-O6-C7 0°; C4-C5-C8-C9 144°,0.75
3,C1-C2-C4-C5 40°; C4-C5-O6-C7 4°; C4-C5-C8-C9 48°,2.13
4,C1-C2-C4-C5 -173°; C4-C5-O6-C7 122°; C4-C5-C8-C9 76°,5.08

C=C(C)/C=C(\OC)C1CC1

conformer,shape,relative energy (kcal/mol)
1,C1-C2-C4-C5 -174°; C4-C5-O6-C7 -143°; C4-C5-C8-C9 93°,0.00
2,C1-C2-C4-C5 177°; C4-C5-O6-C7 151°; C4-C5-C8-C9 105°,0.21
3,C1-C2-C4-C5 12°; C4-C5-O6-C7 155°; C4-C5-C8-C9 -24°,1.13

C/N=C(/CC#N)N(C)C

conformer,shape,relative energy (kcal/mol)
1,N2-C3-C4-C5 120°; N2-C3-N7-C8 -64°,0.00
2,N2-C3-C4-C5 -100°; N2-C3-N7-C8 164°,1.44
3,N2-C3-C4-C5 -97°; N2-C3-N7-C8 164°,1.48

CP(C)[P@@H]CC#N

conformer,shape,relative energy (kcal/mol)
1,C1-P2-P4-C5 -89°; P2-P4-C5-C6 53°,0.00
2,C1-P2-P4-C5 84°; P2-P4-C5-C6 -71°,0.90
3,C1-P2-P4-C5 -28°; P2-P4-C5-C6 72°,1.38
4,C1-P2-P4-C5 -163°; P2-P4-C5-C6 56°,1.62
5,C1-P2-P4-C5 -168°; P2-P4-C5-C6 167°,1.63